A relaxed molecule: calculated positions (pm); atoms in the order of the SMILES, hydrogens last

C#C[C@H](C=O)/C=C\c1ccco1

atom	x (pm)	y (pm)	z (pm)
C1	242.1	-89.6	-324.2
C2	175.9	-47.4	-232.8
C3	99.9	8.8	-121.1
C4	120.9	160.1	-119.1
O5	30.7	239.6	-118.4
C6	145.9	-48.7	10.5
C7	67.9	-67.1	117.9
C8	-72.4	-35.2	131.9
C9	-160.0	50.7	71.6
C10	-285.5	32.6	137.3
C11	-265.2	-61.6	232.6
O12	-136.4	-103.8	231.7
H13	298.6	-128.4	-405.2
H14	-6.8	-9.2	-134.9
H15	226.4	192.2	-116.4
H16	250.1	-77.1	16.5
H17	112.0	-113.6	205.3
H18	-136.9	121.3	-6.1
H19	-377.8	83.9	116.9
H20	-329.1	-107.3	305.8

Bonds of each atom but hydrogen, with their lengths:
C1: C2 120.5, H13 106.1
C2: C1 120.5, C3 146.3
C3: C2 146.3, C4 152.8, C6 150.8, H14 109.1
C4: C3 152.8, O5 120.2, H15 110.3
O5: C4 120.2
C6: C3 150.8, C7 134.0, H16 108.2
C7: C6 134.0, C8 144.6, H17 108.4
C8: C7 144.6, C9 136.7, O12 137.0
C9: C8 136.7, C10 142.8, H18 107.5
C10: C9 142.8, C11 135.5, H19 107.6
C11: C10 135.5, O12 135.5, H20 107.4
O12: C8 137.0, C11 135.5